## Geometry and vibrations of C[C@@H]1C[C@H](NO)CCN1[C@](O)(CC(F)F)c1nn[nH]n1, C10H18F2N6O2, calculated (gas phase, Å, at the energy minimum)

38
C[C@@H]1C[C@H](NO)CCN1[C@](O)(CC(F)F)c1nn[nH]n1
O 2.08 0.35 0.90
C -2.27 1.98 -0.11
N -3.65 2.29 -0.49
F 4.25 -0.78 -0.51
C 2.12 -0.31 -1.44
H -1.47 2.68 -1.98
H -1.90 0.97 -1.96
C -0.67 0.42 1.07
C -0.03 1.40 -1.03
H 0.50 1.25 -1.96
H -1.02 -1.65 1.60
C -2.13 0.75 0.77
C 1.29 -1.84 0.28
C -1.46 1.78 -1.37
H -4.80 3.30 0.61
H 0.37 -0.92 2.44
H 3.21 -2.22 -1.39
C -0.63 -0.74 2.05
C 3.37 -1.15 -1.49
H 2.05 -4.39 1.70
H -1.89 2.86 0.42
N 2.03 -2.39 1.23
H 0.46 2.24 -0.50
H -0.20 1.29 1.55
H 2.97 0.00 0.96
H -1.27 -0.48 2.89
N 0.82 -3.91 0.14
H -2.65 0.91 1.71
N 0.56 -2.75 -0.41
H -4.04 1.46 -0.92
F 4.00 -0.94 -2.68
H 2.42 0.71 -1.65
N 0.03 0.18 -0.22
O -4.42 2.43 0.71
N 1.69 -3.66 1.10
H -2.58 -0.11 0.27
H 1.46 -0.67 -2.23
C 1.37 -0.37 -0.09

Frequencies (harmonic, cm-1): 36, 49, 63, 77, 82, 95, 110, 142, 150, 184, 189, 225, 237, 267, 281, 298, 327, 330, 346, 356, 368, 401, 404, 433, 466, 475, 500, 521, 533, 558, 573, 594, 668, 722, 735, 795, 820, 861, 883, 888, 919, 932, 962, 976, 1016, 1026, 1031, 1042, 1051, 1080, 1091, 1117, 1126, 1130, 1137, 1147, 1149, 1155, 1176, 1190, 1199, 1219, 1244, 1261, 1278, 1284, 1298, 1309, 1313, 1338, 1350, 1354, 1366, 1387, 1399, 1402, 1409, 1415, 1418, 1422, 1439, 1478, 1478, 1483, 1494, 1496, 1507, 1513, 1529, 1534, 2963, 2969, 3018, 3029, 3042, 3044, 3074, 3094, 3102, 3111, 3115, 3141, 3151, 3156, 3452, 3655, 3808, 3841
Zero-point energy: 819 kJ/mol
Entropy at 298.15 K (vibrations below 60 cm^-1 counted as 60): 587.8 J/(mol K)
Rotational constants (GHz): 0.586, 0.202, 0.171